Computed reaction thermochemistry (isolated molecules, 298.15 K, ±0.02 eV)

| reaction | type | ΔH (eV) |
| --- | --- | --- |
| CN(C)C1OC1S + ClCl (chlorine) = CN(CCl)C1OC1S + Cl (hydrogen chloride) | chlorination of a saturated carbon | -1.369 |
| CN(C)C1OC1S + O (water) = CN(C)C(O)C(O)S | opening of the epoxide with water | -1.019 |
| CN(C)C1OC1S + ClCl (chlorine) = CN(C)C1OC1(S)Cl + Cl (hydrogen chloride) | chlorination of a saturated carbon | -1.245 |